Calculated positions (Å) and forces (kcal/mol/Å, ±0.2), a distorted molecule. Atoms in the order of the SMILES, hydrogens last

## N/C=N/CCO

Energy above the relaxed shape: 64.8 kcal/mol

atom  x (Å)   y (Å)   z (Å)   Fx (kcal/mol/Å)  Fy (kcal/mol/Å)  Fz (kcal/mol/Å)
N1    1.457   -0.105  2.199   -16.7            142.0            -52.9
C2    0.419   -0.383  1.267   77.7             -28.2            62.6
N3    -0.029  0.394   0.348   50.4             -52.2            94.1
C4    -0.873  -0.408  -0.389  -112.7           278.3            -97.7
C5    -0.584  0.030   -1.807  61.0             6.5              -53.7
O6    -0.441  1.483   -1.968  -37.2            -40.6            -31.7
H7    1.520   -0.606  3.035   -7.1             -17.4            26.3
H8    1.543   1.020   2.322   1.7              -85.5            -1.6
H9    0.363   -1.502  1.476   -31.4            23.1             -31.1
H10   -1.973  0.197   -0.228  48.9             -43.6            -7.4
H11   -1.077  -1.312  -0.379  -18.6            -201.3           29.0
H12   0.474   -0.393  -2.079  -37.6            9.4              9.4
H13   -1.255  -0.329  -2.636  7.8              11.6             26.6
H14   0.013   1.870   -1.245  14.1             -2.3             28.1